**Computed bond dissociation enthalpies (gas phase, 298.15 K, machine-learned potential, ±0.02 eV)**

Cc1ccc(C2=CCCC2)cc1:

bond: radicals formed; bond dissociation enthalpy (eV)
C-C: Cc1cc[c]cc1 + [C]1=CCCC1; 5.247
C-H: Cc1ccc(C2=[C]CCC2)cc1 + [H]; 4.917
C-H: Cc1[c]cc(C2=CCCC2)cc1 + [H]; 4.870
C-H: Cc1c[c]c(C2=CCCC2)cc1 + [H]; 4.859
C-C: [CH3] + [c]1ccc(C2=CCCC2)cc1; 4.485
C-H: Cc1ccc(C2=CC[CH]C2)cc1 + [H]; 4.201
C-H: [CH2]c1ccc(C2=CCCC2)cc1 + [H]; 3.820
C-H: Cc1ccc(C2=CCC[CH]2)cc1 + [H]; 3.708
C-H: Cc1ccc(C2=C[CH]CC2)cc1 + [H]; 3.449

O=[N+]([O-])COCC(F)(F)F:

C-F: O=[N+]([O-])COC[C](F)F + [F]; 5.494
C-H: O=[N+]([O-])CO[CH]C(F)(F)F + [H]; 4.338
C-C: [CH2]OC[N+](=O)[O-] + F[C](F)F; 4.161
C-H: O=[N+]([O-])[CH]OCC(F)(F)F + [H]; 4.131
C-O: [CH2][N+](=O)[O-] + [O]CC(F)(F)F; 3.742
C-O: [O]C[N+](=O)[O-] + [CH2]C(F)(F)F; 3.719
C-N: O=[N+][O-] + [CH2]OCC(F)(F)F; 2.544